**Isomers of C6H11NO4S2 (calculated, gas phase, 298.15 K, from a machine-learned potential, ±0.6 kcal/mol)**

| isomer | ΔH relative to the lowest isomer listed (kcal/mol) |
| --- | --- |
| CC(=O)NCSC(=O)CS(C)(=O)=O | 0.0 |
| CC(=O)NCOC(=S)CS(C)(=O)=O | 8.2 |
| CS(=O)(=O)[C@@H]1CS[C@@H](C[N+](=O)[O-])C1 | 70.3 |